# Reaction enthalpies from bond strengths (computed, isolated molecules, 298.15 K, bond dissociation enthalpies in kJ/mol, ±2 kJ/mol)

NC(=O)COC(=O)C(N)C(F)(F)F + ammonia, N -> hydrazine, NN + NC(=O)COC(=O)CC(F)(F)F: ΔH 114.6 kJ/mol
  broken: N-C in NC(=O)COC(=O)C(N)C(F)(F)F 363.0, N-H in ammonia, N 448.6
  formed: N-N in hydrazine, NN 273.5, C-H in NC(=O)COC(=O)CC(F)(F)F 423.5

NC(=O)COC(=O)C(N)C1CC1 + bromine, BrBr -> NC(=O)COC(=O)C(N)Br + bromocyclopropane, BrC1CC1: ΔH -25.4 kJ/mol
  broken: C-C in NC(=O)COC(=O)C(N)C1CC1 333.0, Br-Br in bromine, BrBr 192.5
  formed: C-Br in NC(=O)COC(=O)C(N)Br 226.6, C-Br in bromocyclopropane, BrC1CC1 324.3

NC(=O)COC(=O)C(N)CO + hydrogen, [H][H] -> NC(=O)CO + NC(C=O)CO: ΔH 40.7 kJ/mol
  broken: O-C in NC(=O)COC(=O)C(N)CO 424.5, H-H in hydrogen, [H][H] 435.4
  formed: O-H in NC(=O)CO 442.2, C-H in NC(C=O)CO 377.0